# Computed reaction enthalpies from bond strengths (isolated molecules, 298.15 K, bond dissociation enthalpies in kJ/mol, ±2 kJ/mol)

CC(C)COC=CCC(=O)O + OO -> CC(C)COC=CO + O=C(O)CO
Broken: C-C in CC(C)COC=CCC(=O)O 408.7, O-O in OO 209.5
Formed: C-O in CC(C)COC=CO 452.1, C-O in O=C(O)CO 379.1
ΔH = 618.2 - 831.2 = -213.0 kJ/mol

CCCC=CCOP(=O)(OC)OC + OO -> CCCC=CCOO + COP(=O)(O)OC
Broken: O-P in CCCC=CCOP(=O)(OC)OC 477.0, O-O in OO 209.5
Formed: O-O in CCCC=CCOO 186.3, P-O in COP(=O)(O)OC 517.5
ΔH = 686.5 - 703.8 = -17.3 kJ/mol